Enthalpies of homolysis (computed, isolated molecules, 298.15 K, from a machine-learned potential, ±2 kJ/mol)

**CCCC(=N)OCS**

bond: radicals formed; enthalpy of homolysis (kJ/mol)
- C-O: CCCC(=N)[O] + [CH2]S; 311.3
- C-S: [CH2]OC(=N)CCC + [SH]; 313.6
- C-C: [CH2]C + [CH2]C(=N)OCS; 347.6
- S-H: CCCC(=N)OC[S] + [H]; 366.8
- C-C: [CH3] + [CH2]CC(=N)OCS; 377.9
- C-H: CC[CH]C(=N)OCS + [H]; 388.0
- C-C: [CH2]CC + N=[C]OCS; 398.4
- C-H: CCCC(=N)O[CH]S + [H]; 405.1
- C-O: CCC[C]=N + [O]CS; 409.8
- N-H: CCCC(=[N])OCS + [H]; 412.1
- C-H: C[CH]CC(=N)OCS + [H]; 416.1
- C-H: [CH2]CCC(=N)OCS + [H]; 425.8

**CCCOC(=N)CCC**

- C-O: [CH2]CC + CCCC(=N)[O]; 335.6
- C-C: [CH2]C(=N)OCCC + [CH2]C; 347.1
- C-C: [CH2]C + [CH2]OC(=N)CCC; 371.7
- C-C: [CH2]CC(=N)OCCC + [CH3]; 377.2
- C-C: [CH3] + [CH2]COC(=N)CCC; 378.1
- C-H: CC[CH]C(=N)OCCC + [H]; 387.9
- C-C: CCCO[C]=N + [CH2]CC; 393.0
- N-H: CCCOC(=[N])CCC + [H]; 407.8
- C-H: CC[CH]OC(=N)CCC + [H]; 409.1
- C-O: CCC[O] + CCC[C]=N; 409.1
- C-H: C[CH]CC(=N)OCCC + [H]; 414.5
- C-H: C[CH]COC(=N)CCC + [H]; 415.2
- C-H: [CH2]CCC(=N)OCCC + [H]; 424.6
- C-H: [CH2]CCOC(=N)CCC + [H]; 425.8

**CCCOC(=N)CCN**

- C-C: [CH2]C(=N)OCCC + [CH2]N; 322.3
- C-O: [CH2]CC + N=C([O])CCN; 338.5
- C-N: [CH2]CC(=N)OCCC + [NH2]; 363.3
- C-C: [CH2]C + [CH2]OC(=N)CCN; 372.3
- C-C: [CH3] + [CH2]COC(=N)CCN; 378.8
- C-H: CCCOC(=N)C[CH]N + [H]; 386.9
- C-H: CCCOC(=N)[CH]CN + [H]; 392.5
- C-C: CCCO[C]=N + [CH2]CN; 397.0
- C-O: CCC[O] + N=[C]CCN; 407.5
- C-H: CC[CH]OC(=N)CCN + [H]; 410.2
- N-H: CCCOC(=[N])CCN + [H]; 411.7
- C-H: C[CH]COC(=N)CCN + [H]; 416.0
- N-H: CCCOC(=N)CC[NH] + [H]; 420.8
- C-H: [CH2]CCOC(=N)CCN + [H]; 424.7

**CCCOC(C)=N**

- C-O: [CH2]CC + CC(=N)[O]; 336.5
- C-C: [CH2]C + [CH2]OC(C)=N; 371.9
- C-C: [CH3] + [CH2]COC(C)=N; 378.3
- C-C: CCCO[C]=N + [CH3]; 396.8
- C-H: [CH2]C(=N)OCCC + [H]; 402.6
- N-H: CCCOC(C)=[N] + [H]; 409.9
- C-O: CCC[O] + C[C]=N; 409.9
- C-H: CC[CH]OC(C)=N + [H]; 410.3
- C-H: C[CH]COC(C)=N + [H]; 417.4
- C-H: [CH2]CCOC(C)=N + [H]; 425.8